Reaction enthalpies from bond strengths (calculated, isolated molecules, 298.15 K, bond dissociation enthalpies in kJ/mol, from a machine-learned potential, ±2 kJ/mol):

O=C(O)c1nccc([N+](=O)[O-])n1 + CCl → Cc1nccc([N+](=O)[O-])n1 + O=C(O)Cl; broken C-C in O=C(O)c1nccc([N+](=O)[O-])n1 411.1, C-Cl in CCl 349.7; formed C-C in Cc1nccc([N+](=O)[O-])n1 439.1, C-Cl in O=C(O)Cl 352.0; ΔH 760.8 - 791.1 = -30.3 kJ/mol